## Binding of pairs of molecules, computed (isolated molecules, best geometry found, against the relaxed molecules far apart, ±0.004 eV)

| pair | interaction energy (eV) |
| --- | --- |
| Cl[C@@H]1CCO1 with C#N | -0.228 |
| CC(=S)CC#N with CN | -0.238 |
| CN with CS(C)=O | -0.306 |
| CCC#N with C#N | -0.261 |
| C[C@@H]1C=CC1 with Cl | -0.175 |
| O=C1C[C@@H]1CCl with Br | -0.258 |

13
Cl[C@@H]1CCO1 and C#N, interaction energy -0.228 eV
Cl 0.27 0.87 -2.09
C 0.75 1.05 -0.38
C 1.70 -0.05 0.11
C 0.48 -0.57 0.87
O -0.27 0.63 0.50
H 1.02 2.09 -0.25
H 2.12 -0.69 -0.66
H 2.49 0.33 0.75
H 0.01 -1.46 0.44
H 0.56 -0.66 1.94
C -3.03 -0.49 -0.41
N -3.95 -1.15 -0.62
H -2.16 0.11 -0.20

18
CC(=S)CC#N and CN, interaction energy -0.238 eV
C 0.71 -0.44 -2.08
C -0.50 -0.69 -1.25
S -1.99 -0.19 -1.66
C -0.31 -1.54 -0.01
C 1.01 -1.45 0.60
N 2.06 -1.41 1.08
H 1.19 -1.39 -2.34
H 1.43 0.12 -1.49
H 0.46 0.10 -2.98
H -1.07 -1.29 0.72
H -0.48 -2.59 -0.30
C -0.78 1.38 1.74
N 0.24 1.48 0.70
H -0.53 0.55 2.40
H -0.89 2.28 2.36
H -1.74 1.17 1.28
H 1.15 1.62 1.11
H 0.05 2.29 0.11

17
CN and CS(C)=O, interaction energy -0.306 eV
C 0.80 -1.43 -1.94
N 1.09 -1.12 -0.54
H 1.66 -1.14 -2.56
H 0.57 -2.48 -2.14
H -0.05 -0.83 -2.27
H 1.85 -1.70 -0.22
H 0.28 -1.36 0.03
C -1.16 1.43 -0.20
S -1.49 0.60 1.35
C 0.09 0.98 2.11
O -1.48 -0.86 1.07
H -2.01 1.25 -0.85
H -1.05 2.50 -0.01
H -0.25 1.01 -0.62
H 0.88 0.62 1.46
H 0.11 0.48 3.07
H 0.16 2.06 2.25